Calculated positions (Å), relaxed molecules. Atoms in the order of the SMILES, hydrogens last

**COCSSCC(N)=O**

C1: at (0.580, 2.143, -0.569)
O2: at (1.506, 1.409, 0.218)
C3: at (2.188, 0.433, -0.499)
S4: at (1.171, -0.993, -1.017)
S5: at (0.750, -1.858, 0.779)
C6: at (-0.641, -0.852, 1.364)
C7: at (-1.814, -0.766, 0.404)
N8: at (-2.209, -1.939, -0.154)
O9: at (-2.386, 0.290, 0.214)
H10: at (-0.234, 1.508, -0.919)
H11: at (1.086, 2.599, -1.424)
H12: at (0.174, 2.919, 0.071)
H13: at (2.598, 0.825, -1.438)
H14: at (2.985, 0.060, 0.137)
H15: at (-0.302, 0.156, 1.578)
H16: at (-0.969, -1.331, 2.289)
H17: at (-2.910, -1.886, -0.871)
H18: at (-1.571, -2.714, -0.164)

**C#C/C=C/[C@H]1C[C@@H]1CC(=O)O**

C1: at (-3.798, -1.729, -2.204)
C2: at (-2.831, -1.269, -1.647)
C3: at (-1.677, -0.751, -0.988)
C4: at (-1.583, 0.521, -0.575)
C5: at (-0.396, 1.067, 0.119)
C6: at (-0.423, 1.291, 1.614)
C7: at (0.434, 0.208, 1.022)
C8: at (1.927, 0.352, 1.012)
C9: at (2.566, -0.507, -0.046)
O10: at (2.003, -1.325, -0.725)
O11: at (3.889, -0.266, -0.147)
H12: at (-4.651, -2.130, -2.691)
H13: at (-0.846, -1.430, -0.835)
H14: at (-2.406, 1.199, -0.764)
H15: at (0.147, 1.825, -0.436)
H16: at (-1.312, 0.985, 2.146)
H17: at (0.063, 2.176, 1.998)
H18: at (0.079, -0.802, 1.163)
H19: at (2.225, 1.387, 0.838)
H20: at (2.366, 0.066, 1.970)
H21: at (4.224, -0.864, -0.826)

C3=C4 E: C2 and C5 on opposite sides

**O=C(O)/C=C\[C@H]1C[C@H]1Oc1ccccc1**

O1: at (-0.361, 3.500, -0.400)
C2: at (-0.028, 3.271, 0.738)
O3: at (-0.381, 4.084, 1.759)
C4: at (0.765, 2.133, 1.228)
C5: at (1.314, 1.193, 0.444)
C6: at (1.266, 1.116, -1.016)
C7: at (2.429, 0.437, -1.732)
C8: at (1.126, -0.254, -1.654)
O9: at (1.097, -1.383, -0.838)
C10: at (-0.115, -1.700, -0.280)
C11: at (-1.252, -0.904, -0.386)
C12: at (-2.430, -1.324, 0.230)
C13: at (-2.479, -2.512, 0.943)
C14: at (-1.331, -3.297, 1.043)
C15: at (-0.152, -2.896, 0.434)
H16: at (-0.900, 4.794, 1.362)
H17: at (0.885, 2.075, 2.299)
H18: at (1.855, 0.393, 0.938)
H19: at (0.776, 1.928, -1.526)
H20: at (2.745, 0.850, -2.677)
H21: at (3.213, 0.039, -1.104)
H22: at (0.501, -0.321, -2.535)
H23: at (-1.226, 0.031, -0.923)
H24: at (-3.312, -0.705, 0.148)
H25: at (-3.397, -2.828, 1.415)
H26: at (-1.355, -4.227, 1.593)
H27: at (0.747, -3.493, 0.495)

C4=C5 Z: C2 and C6 on the same side

**O=C(COc1ccccc1)[C@H](O)[C@H]1CO1**

O1: at (0.189, 1.097, -2.621)
C2: at (-0.127, 0.286, -1.779)
C3: at (-1.469, 0.353, -1.072)
O4: at (-1.405, -0.060, 0.273)
C5: at (-0.730, 0.751, 1.142)
C6: at (-0.126, 1.955, 0.791)
C7: at (0.543, 2.690, 1.771)
C8: at (0.614, 2.238, 3.078)
C9: at (0.004, 1.030, 3.416)
C10: at (-0.664, 0.288, 2.457)
C11: at (0.805, -0.875, -1.464)
O12: at (2.080, -0.622, -1.986)
C13: at (0.238, -2.129, -2.100)
C14: at (0.210, -3.397, -1.381)
O15: at (-0.984, -2.622, -1.552)
H16: at (-1.867, 1.363, -1.177)
H17: at (-2.138, -0.354, -1.561)
H18: at (-0.165, 2.335, -0.219)
H19: at (1.011, 3.624, 1.494)
H20: at (1.136, 2.814, 3.828)
H21: at (0.050, 0.665, 4.432)
H22: at (-1.147, -0.648, 2.699)
H23: at (0.860, -1.010, -0.384)
H24: at (1.975, 0.120, -2.598)
H25: at (0.291, -2.138, -3.184)
H26: at (0.228, -4.325, -1.936)
H27: at (0.586, -3.429, -0.367)

C11 [C@H]: H23, O12, C13 anticlockwise seen from C2